**Computed electron affinities of radicals (isolated molecules, 298.15 K, machine-learned potential, ±2 kJ/mol)**

radical,anion,electron affinity (kJ/mol)
CC(C[NH])CCC1CC1,CC(C[NH-])CCC1CC1,77
C[N]C1CCCC1N,C[N-]C1CCCC1N,95
CNC1CCCC1[NH],CNC1CCCC1[NH-],104
N[CH]C(=O)c1cccc(Br)c1,N[CH-]C(=O)c1cccc(Br)c1,153
[NH]CC(=O)c1cccc(Br)c1,[NH-]CC(=O)c1cccc(Br)c1,168
COCNC(=O)[C](C[N+](=O)[O-])N(C)C,COCNC(=O)[C-](C[N+](=O)[O-])N(C)C,206
CC(C)(C)C=C[S],CC(C)(C)C=C[S-],207
COP(=O)(OC)O[CH]C(=O)CCO,COP(=O)(OC)O[CH-]C(=O)CCO,250
COP(=O)(OC)OCC(=O)[CH]CO,COP(=O)(OC)OCC(=O)[CH-]CO,252
[CH2]S(=O)(=O)OC(C)O,[CH2-]S(=O)(=O)OC(C)O,258
CC(C)C1C([O])CC(N(C)C)N1C#N,CC(C)C1C([O-])CC(N(C)C)N1C#N,260
COP(=O)(OC)OCC(=O)CC[O],COP(=O)(OC)OCC(=O)CC[O-],265
[CH2]C(=O)Oc1cccc(S(=O)(=O)NCN)c1,[CH2-]C(=O)Oc1cccc(S(=O)(=O)NCN)c1,270
N#C[C]1CC(Br)OC1=O,N#C[C-]1CC(Br)OC1=O,316
CC(=O)Oc1cccc(S(=O)(=O)[N]CN)c1,CC(=O)Oc1cccc(S(=O)(=O)[N-]CN)c1,318
COC[N]C(=O)C(C[N+](=O)[O-])N(C)C,COC[N-]C(=O)C(C[N+](=O)[O-])N(C)C,349